## Electron affinities of radicals, calculated (gas phase, 298.15 K, ±0.02 eV)

radical: anion, electron affinity (eV)
[CH2]S(=O)CC(=NO)S(C)(=O)=O: [CH2-]S(=O)CC(=NO)S(C)(=O)=O, 2.787
CS(=O)[CH]C(=NO)S(C)(=O)=O: CS(=O)[CH-]C(=NO)S(C)(=O)=O, 2.882
CS(=O)CC(=N[O])S(C)(=O)=O: CS(=O)CC(=N[O-])S(C)(=O)=O, 3.064
[CH2]S(=O)(=O)C(CS(C)=O)=NO: [CH2-]S(=O)(=O)C(CS(C)=O)=NO, 2.963
[CH2]S(=O)CC(CC#N)=NO: [CH2-]S(=O)CC(CC#N)=NO, 2.328
CS(=O)[CH]C(CC#N)=NO: CS(=O)[CH-]C(CC#N)=NO, 2.584
CS(=O)CC([CH]C#N)=NO: CS(=O)CC([CH-]C#N)=NO, 2.714
CS(=O)CC(CC#N)=N[O]: CS(=O)CC(CC#N)=N[O-], 2.645